**Bond strengths, calculated (gas phase, 298.15 K, machine-learned potential, ±0.5 kcal/mol)**

COCCSCC1CO1

bond  radicals formed                         bond dissociation enthalpy (kcal/mol)
C-O   [CH3] (methyl radical) + [O]CCSCC1CO1   83.0
C-O   C[O] (methoxy radical) + [CH2]CSCC1CO1  83.7
C-C   [CH2]OC + [CH2]SCC1CO1                  79.1
C-S   [CH2]COC + [S]CC1CO1                    74.4
C-S   COCC[S] + [CH2]C1CO1                    71.1
C-C   [CH2]SCCOC + [CH]1CO1                   88.4
C-H   [CH2]OCCSCC1CO1 + [H] (hydrogen atom)   95.3
C-H   CO[CH]CSCC1CO1 + [H] (hydrogen atom)    94.5
C-H   COC[CH]SCC1CO1 + [H] (hydrogen atom)    93.5
C-H   COCCS[CH]C1CO1 + [H] (hydrogen atom)    91.4
C-H   COCCSC[C]1CO1 + [H] (hydrogen atom)     104.3
C-H   COCCSCC1[CH]O1 + [H] (hydrogen atom)    103.5

CNC(=O)C(N)[SiH3]

bond  radicals formed                               bond dissociation enthalpy (kcal/mol)
C-N   [CH3] (methyl radical) + [NH]C(=O)C(N)[SiH3]  97.1
C-N   C[NH] + NC([SiH3])[C]=O                       97.3
C-C   CN[C]=O + N[CH][SiH3]                         77.2
C-N   CNC(=O)[CH][SiH3] + [NH2] (amino radical)     80.0
C-Si  CNC(=O)[CH]N + [SiH3]                         67.6
C-H   [CH2]NC(=O)C(N)[SiH3] + [H] (hydrogen atom)   93.3
N-H   C[N]C(=O)C(N)[SiH3] + [H] (hydrogen atom)     109.3
C-H   CNC(=O)[C](N)[SiH3] + [H] (hydrogen atom)     82.1
N-H   CNC(=O)C([NH])[SiH3] + [H] (hydrogen atom)    95.5
Si-H  CNC(=O)C(N)[SiH2] + [H] (hydrogen atom)       92.6

ON=CC1NCCN1

bond  radicals formed                         bond dissociation enthalpy (kcal/mol)
N-O   [OH] (hydroxyl radical) + [N]=CC1NCCN1  61.7
C-C   [CH]=NO + [CH]1NCCN1                    90.3
O-H   [O]N=CC1NCCN1 + [H] (hydrogen atom)     84.0
C-H   ON=[C]C1NCCN1 + [H] (hydrogen atom)     105.8
C-H   ON=C[C]1NCCN1 + [H] (hydrogen atom)     71.7
N-H   ON=CC1[N]CCN1 + [H] (hydrogen atom)     93.6
C-H   ON=CC1N[CH]CN1 + [H] (hydrogen atom)    92.5

CN=C([SiH3])CC#N

bond  radicals formed                             bond dissociation enthalpy (kcal/mol)
C-N   [CH3] (methyl radical) + [N]=C([SiH3])CC#N  70.1
C-Si  CN=[C]CC#N + [SiH3]                         80.3
C-C   CN=[C][SiH3] + [CH2]C#N                     71.9
C-C   [CH2]C([SiH3])=NC + [C]#N                   107.9
C-H   [CH2]N=C([SiH3])CC#N + [H] (hydrogen atom)  87.0
Si-H  CN=C([SiH2])CC#N + [H] (hydrogen atom)      89.8
C-H   CN=C([SiH3])[CH]C#N + [H] (hydrogen atom)   85.1

N#CCC(=O)CC(N)=O

bond  radicals formed                            bond dissociation enthalpy (kcal/mol)
C-C   [C]#N + [CH2]C(=O)CC(N)=O                  111.6
C-C   [CH2]C#N + NC(=O)C[C]=O                    75.5
C-C   N#CC[C]=O + [CH2]C(N)=O                    83.2
C-C   [CH2]C(=O)CC#N + N[C]=O                    81.0
C-N   N#CCC(=O)C[C]=O + [NH2] (amino radical)    100.6
C-H   N#C[CH]C(=O)CC(N)=O + [H] (hydrogen atom)  90.8
C-H   N#CCC(=O)[CH]C(N)=O + [H] (hydrogen atom)  94.0
N-H   N#CCC(=O)CC([NH])=O + [H] (hydrogen atom)  113.6

CP(C)C=C[N+](=O)[O-]

bond  radicals formed                                 bond dissociation enthalpy (kcal/mol)
C-P   [CH3] (methyl radical) + C[P]C=C[N+](=O)[O-]    69.6
C-P   C[P]C + [CH]=C[N+](=O)[O-]                      87.3
C-H   [CH2]P(C)C=C[N+](=O)[O-] + [H] (hydrogen atom)  98.5
C-H   CP(C)[C]=C[N+](=O)[O-] + [H] (hydrogen atom)    103.5
C-H   CP(C)C=[C][N+](=O)[O-] + [H] (hydrogen atom)    114.6
C-N   [CH]=CP(C)C + O=[N+][O-]                        69.9

CCCC(O)CC1CC1

bond  radicals formed                            bond dissociation enthalpy (kcal/mol)
C-C   [CH3] (methyl radical) + [CH2]CC(O)CC1CC1  89.4
C-C   [CH2]C (ethyl radical) + [CH2]C(O)CC1CC1   89.7
C-C   [CH2]CC + O[CH]CC1CC1                      86.3
C-O   CCC[CH]CC1CC1 + [OH] (hydroxyl radical)    96.6
C-C   CCC[CH]O + [CH2]C1CC1                      84.6
C-C   [CH2]C(O)CCC + [CH]1CC1                    99.7
C-H   [CH2]CCC(O)CC1CC1 + [H] (hydrogen atom)    101.3
C-H   C[CH]CC(O)CC1CC1 + [H] (hydrogen atom)     99.3
C-H   CC[CH]C(O)CC1CC1 + [H] (hydrogen atom)     100.7
C-H   CCC[C](O)CC1CC1 + [H] (hydrogen atom)      95.3
O-H   CCCC([O])CC1CC1 + [H] (hydrogen atom)      107.1
C-H   CCCC(O)[CH]C1CC1 + [H] (hydrogen atom)     98.4
C-H   CCCC(O)C[C]1CC1 + [H] (hydrogen atom)      106.0
C-H   CCCC(O)CC1[CH]C1 + [H] (hydrogen atom)     109.2

C=CCNC=CCF

bond  radicals formed                       bond dissociation enthalpy (kcal/mol)
C-C   [CH]=C (vinyl radical) + [CH2]NC=CCF  92.0
C-N   [CH2]C=C (allyl radical) + [NH]C=CCF  57.2
C-N   C=CC[NH] + [CH]=CCF                   101.9
C-C   [CH]=CNCC=C + [CH2]F                  104.5
C-F   [CH2]C=CNCC=C + [F] (fluorine atom)   96.1
C-H   [CH]=CCNC=CCF + [H] (hydrogen atom)   111.1
C-H   C=[C]CNC=CCF + [H] (hydrogen atom)    108.8
C-H   C=C[CH]NC=CCF + [H] (hydrogen atom)   77.8
N-H   C=CC[N]C=CCF + [H] (hydrogen atom)    86.4
C-H   C=CCN[C]=CCF + [H] (hydrogen atom)    108.0
C-H   C=CCNC=[C]CF + [H] (hydrogen atom)    111.6
C-H   C=CCNC=C[CH]F + [H] (hydrogen atom)   83.4